Calculated geometry and vibrations of COC(=O)C/C=C\C(=O)CF, C7H9FO3 (gas phase, Å, at the energy minimum)

Frequencies (harmonic, cm-1): 15, 33, 60, 90, 93, 151, 176, 186, 199, 324, 329, 405, 448, 509, 533, 609, 649, 729, 741, 860, 931, 950, 1024, 1026, 1039, 1083, 1096, 1186, 1209, 1213, 1217, 1232, 1250, 1269, 1370, 1390, 1418, 1459, 1482, 1483, 1498, 1508, 1664, 1740, 1798, 3066, 3068, 3071, 3095, 3131, 3150, 3178, 3184, 3220
Zero-point energy: 406 kJ/mol
Entropy at 298.15 K (vibrations below 60 cm^-1 counted as 60): 460.6 J/(mol K)
Rotational constants (GHz): 3.706, 0.382, 0.349

20
C7H9FO3
C 0.0727 0.4933 0.2662
H 0.7991 2.8694 3.4161
C 0.7573 1.1488 1.4379
H -0.9816 0.7741 0.2787
H 0.7934 -1.3903 1.1135
C 0.2392 -0.9901 0.2736
H -2.5409 -2.4776 -2.8412
H 2.2939 3.0060 2.4767
H -1.0753 -2.2093 -3.8083
C 1.2228 3.1881 2.4678
H 1.0130 4.2351 2.2850
H -0.0374 -2.9020 -0.5396
O 1.3582 0.5800 2.3135
O -1.2952 -0.2635 -2.0682
F -1.0084 -3.7390 -2.4990
H 0.4517 0.9339 -0.6565
C -0.2260 -1.8452 -0.6505
O 0.6078 2.4789 1.3860
C -0.9922 -1.4188 -1.8303
C -1.4519 -2.4719 -2.8213